**Heats of reaction (computed, gas phase, 298.15 K, from a machine-learned potential, ±0.7 kcal/mol)**

reaction	type	ΔH (kcal/mol)
Oc1cnc(Cc2ccccc2)cn1 + ClCl -> Oc1cnc(Cc2ccccc2Cl)cn1 + Cl	chlorination of the aromatic ring	-30.2
C#CCC(C)C=O + C -> C#CCC(C)C + C=O	exchange of groups with methane	9.2